# Computed isomers (gas phase, 298.15 K)

## C9H11NO2 (±0.2 kcal/mol)

isomer	ΔH relative to the lowest isomer listed (kcal/mol)
CC#CCC(=O)O/N=C/C1CC1	0.0
CC#CCC(=O)O/N=C\C1CC1	0.6

## C10H14N2O (±0.6 kcal/mol)

isomer	ΔH relative to the lowest isomer listed (kcal/mol)
CNC(=O)NCCc1ccccc1	0.0
CCNC(=O)NCc1ccccc1	0.0
CCN(C=O)Cc1ccc(N)cc1	9.1
Cc1ccc(CN(C=O)CN)cc1	11.0
NCN(C=O)CCc1ccccc1	12.3
CCCN(C=O)Cc1ccncc1	16.0
Cc1ccc([C@H](CCN)N=O)cc1	66.2
NCC[C@H](Cc1ccccc1)N=O	68.0